**Geometry and vibrations of NC(=O)[C@@H]1CCC[C@@H]2C[C@@H]3CCCC[C@@H]3C[C@H]2C1, C16H27NO (calculated, isolated molecules, Å, at the energy minimum)**

Vibrational wavenumbers, cm⁻¹: 32, 46, 56, 90, 118, 146, 158, 192, 217, 240, 268, 281, 304, 325, 333, 337, 359, 379, 402, 435, 465, 474, 480, 530, 561, 596, 619, 641, 653, 756, 764, 777, 785, 827, 838, 864, 872, 891, 905, 915, 940, 957, 980, 990, 997, 1014, 1022, 1040, 1052, 1065, 1084, 1093, 1096, 1110, 1116, 1123, 1132, 1151, 1164, 1172, 1181, 1207, 1215, 1243, 1257, 1266, 1271, 1281, 1288, 1292, 1303, 1313, 1332, 1339, 1345, 1352, 1358, 1368, 1369, 1378, 1382, 1384, 1388, 1392, 1400, 1404, 1410, 1414, 1419, 1439, 1481, 1482, 1487, 1490, 1490, 1495, 1502, 1506, 1509, 1511, 1625, 1758, 2965, 2985, 2992, 3001, 3004, 3011, 3013, 3015, 3017, 3021, 3024, 3028, 3029, 3033, 3038, 3046, 3050, 3057, 3059, 3061, 3069, 3070, 3074, 3081, 3088, 3609, 3751
Zero-point energy: 11.267 eV
Entropy at 298.15 K (vibrations below 60 cm^-1 counted as 60): 538.9 J/(mol K)
Rotational constants (GHz): 0.739, 0.259, 0.222

45
C16H27NO
H -3.9361 -1.4148 1.0587
H 1.9000 0.0457 2.3499
H 3.1802 2.0620 2.4312
C -2.9471 -1.4992 -0.8346
H -0.3794 1.6590 1.1432
H -2.3133 -0.3099 2.3559
C 2.4436 3.0826 -0.0388
O -1.6162 -0.4703 -3.1692
H -0.2051 -1.3037 1.7921
H 0.8010 3.5681 1.2598
H 3.1730 0.4794 0.3777
H -2.9472 -0.4602 -1.1678
C -0.4478 -2.1332 -0.7604
H -1.0374 -2.2592 -4.7891
C 1.8711 3.3628 1.3463
N -1.2920 -2.5847 -3.8747
H 2.2602 3.9266 -0.7056
C 1.4996 -0.6829 -0.2581
H -0.4239 0.0133 -0.9359
C 2.1026 2.1752 2.2772
C 2.0868 0.6091 0.2987
H 1.6616 2.3681 3.2582
C -0.5595 -0.4736 1.1638
H -0.4823 -2.8201 0.0894
H -2.4164 0.5385 0.8299
H 2.2901 1.5941 -1.6020
C -2.9143 -1.5290 0.6923
H 2.3263 4.2587 1.7713
H -0.3301 0.9666 2.7491
C 1.8504 1.8054 -0.6246
C 1.5497 0.8653 1.7113
H 0.3333 -2.5186 -1.4223
H -2.0280 -3.2811 -1.6085
H 0.7804 1.9496 -0.7939
H -3.8776 -1.9395 -1.1980
C -2.0816 -0.3972 1.2908
H 3.5297 2.9695 0.0401
C -1.5742 -1.6604 -2.9164
H 1.8727 -1.5260 0.3361
C -1.7835 -2.2186 -1.5173
C 0.0253 0.8250 1.7240
C -0.0320 -0.7468 -0.2524
H -2.5691 -2.5003 1.0587
H -1.2000 -3.5569 -3.6557
H 1.8563 -0.8384 -1.2806